Geometry and vibrations, computed (isolated molecules, Å, at the energy minimum)

**CCOCCN(OC(=O)[C@H]1O[C@H]2CCCN[C@H]2S1)C1CC1, C14H24N2O4S**

45
CCOCCN(OC(=O)[C@H]1O[C@H]2CCCN[C@H]2S1)C1CC1
H 0.1885 0.9989 -2.6836
C 2.2287 -1.7733 -0.1521
H -0.3536 -0.5117 -0.8033
H -1.5935 0.0024 1.3707
H 0.6051 -2.6281 4.8230
H -0.6270 4.0475 -0.0645
C -2.0043 3.5126 -1.6379
C -0.0726 0.2032 -3.3854
C -0.1132 -0.5226 4.9232
O 0.5729 -1.0600 1.3847
H -2.8995 3.8060 -1.0932
C -1.1711 -0.6549 -2.7737
C -0.2993 1.6791 1.0171
O 2.7497 -0.5937 1.8530
H 0.1016 2.5105 1.6067
H 2.3141 -2.1277 -3.0908
H -1.4029 1.0728 2.7695
C -0.6369 -1.2984 -1.5001
H 3.1358 -2.3499 0.0210
H -2.0431 -0.0411 -2.5425
N 1.1433 -0.5459 -3.6917
H -0.8850 -0.7509 5.6414
H 1.7901 -1.3812 4.1881
C -0.2774 -1.0647 3.5347
C -0.8803 0.6175 1.9294
O 1.2384 -2.6407 -0.6490
N 0.1894 -0.1960 2.4958
H -1.1546 -1.6632 3.3084
H -2.2448 2.6488 -2.2559
H 1.0349 -1.0780 -4.5429
C 0.5783 -2.1551 -1.8135
S 2.5577 -0.4591 -1.3862
H 0.0118 2.8680 -1.2148
H -1.4862 -1.4176 -3.4926
C 0.7711 -1.6360 4.4339
O -1.3290 2.1243 0.1613
H -1.7076 4.3334 -2.2892
H 0.5261 1.2633 0.4276
C 1.6276 -1.4099 -2.6443
H 0.2652 -3.0481 -2.3599
H -0.4010 0.6782 -4.3089
H 0.3324 0.4567 5.0048
C -0.8919 3.1771 -0.6758
C 1.8983 -1.0768 1.1613
H -1.3860 -1.9157 -1.0042

Harmonic vibrations (cm^-1): 20, 30, 38, 50, 59, 79, 85, 99, 102, 128, 144, 147, 168, 182, 201, 233, 251, 282, 288, 329, 334, 355, 368, 387, 421, 451, 478, 483, 510, 547, 561, 593, 611, 625, 666, 729, 745, 780, 818, 827, 836, 844, 848, 861, 883, 890, 907, 917, 939, 962, 975, 977, 988, 1031, 1055, 1058, 1063, 1085, 1096, 1109, 1113, 1122, 1135, 1152, 1157, 1164, 1179, 1180, 1187, 1193, 1205, 1228, 1230, 1238, 1242, 1253, 1259, 1278, 1305, 1310, 1317, 1334, 1349, 1357, 1362, 1370, 1384, 1398, 1398, 1407, 1413, 1424, 1462, 1467, 1482, 1487, 1491, 1493, 1498, 1502, 1508, 1511, 1525, 1540, 1809, 2984, 2997, 3017, 3017, 3019, 3035, 3041, 3046, 3047, 3066, 3080, 3081, 3087, 3100, 3109, 3116, 3126, 3130, 3132, 3154, 3159, 3246, 3259, 3556
Zero-point energy: 1008 kJ/mol
Entropy at 298.15 K (vibrations below 60 cm^-1 counted as 60): 640.9 J/(mol K)
Rotational constants (GHz): 0.351, 0.239, 0.170

**CCOCCN(OC(=O)[C@H]1O[C@@H]2CCCN[C@H]2S1)C1CC1, C14H24N2O4S**

45
CCOCCN(OC(=O)[C@H]1O[C@@H]2CCCN[C@H]2S1)C1CC1
C 0.4007 -0.1961 2.3392
C -0.7364 3.2413 -1.6492
H 3.9084 0.4145 -2.7679
H 2.4860 -0.2212 2.7178
C 2.8107 0.4313 -2.8322
H 0.9021 -0.5923 -0.5490
C 2.5397 -1.6595 -1.4227
H 2.0629 -2.6375 -1.3692
H -2.5803 1.9268 1.2941
H 2.7685 -1.5819 -3.5748
H 2.5486 2.1822 -1.8074
S 2.0717 1.4852 1.0078
C 1.9734 -0.7303 -0.3803
C -2.4078 -0.0782 0.5530
H -1.0138 1.5689 0.5663
N 2.2222 1.2263 -1.7439
H 1.2181 -0.9909 -2.9893
O -0.4020 -0.7742 1.4263
H -1.3604 4.1329 -1.6798
H -1.8571 -3.5742 3.4901
H -0.0243 3.2774 -2.4738
H 3.6094 -1.7948 -1.2485
H 2.5386 0.8985 -3.7776
H -0.1695 3.2392 -0.7189
H -2.0653 -0.5949 -0.3517
H -2.1458 2.0023 -2.7048
C -2.0653 -2.5218 3.3791
O 0.0740 0.2770 3.3896
H -3.8272 -1.1834 3.3133
C 1.8414 -0.1610 1.8456
H -1.5563 -1.8585 4.0613
H -0.9679 1.1030 -1.7423
C -3.4381 -2.1111 2.9234
C -1.5969 1.9995 -1.7639
C 2.6325 0.6315 -0.4883
H 3.7220 0.5090 -0.4222
H -4.1673 -2.8791 2.7187
C -2.2686 -2.0020 1.9922
N -1.8191 -0.6641 1.7511
C 2.2906 -1.0017 -2.7858
O -2.5810 1.9398 -0.7414
C -2.0906 1.4059 0.4725
H -2.1996 -2.6955 1.1593
O 2.2042 -1.1709 0.9470
H -3.4851 -0.2175 0.6371

Harmonic vibrations (cm^-1): 18, 37, 40, 45, 58, 60, 80, 88, 100, 123, 135, 151, 181, 212, 239, 245, 279, 294, 303, 332, 345, 356, 390, 416, 420, 425, 469, 473, 492, 508, 555, 569, 597, 678, 712, 779, 798, 800, 807, 809, 820, 847, 854, 858, 883, 884, 890, 928, 936, 977, 984, 986, 1002, 1016, 1058, 1071, 1084, 1086, 1088, 1101, 1115, 1121, 1131, 1134, 1137, 1143, 1164, 1177, 1200, 1204, 1210, 1228, 1230, 1240, 1250, 1262, 1269, 1283, 1306, 1322, 1324, 1345, 1346, 1353, 1358, 1373, 1377, 1391, 1406, 1407, 1417, 1432, 1441, 1462, 1473, 1484, 1488, 1492, 1496, 1501, 1510, 1511, 1512, 1525, 1815, 2957, 2967, 2997, 3008, 3037, 3040, 3042, 3045, 3053, 3087, 3094, 3095, 3098, 3106, 3113, 3113, 3118, 3126, 3129, 3154, 3158, 3246, 3257, 3523
Zero-point energy: 1009 kJ/mol
Entropy at 298.15 K (vibrations below 60 cm^-1 counted as 60): 639.9 J/(mol K)
Rotational constants (GHz): 0.364, 0.220, 0.180

**CCOCCN(OC(=O)[C@H]1O[C@@H]2CCCN[C@@H]2S1)C1CC1, C14H24N2O4S**

45
CCOCCN(OC(=O)[C@H]1O[C@@H]2CCCN[C@@H]2S1)C1CC1
H 1.2678 3.2621 -0.7459
H 0.9896 -1.6378 3.6711
H -1.8286 -2.8290 -2.9230
C -1.4710 4.8793 -2.0508
C 1.5188 -2.5916 3.5612
H -2.1290 -2.7509 -1.1167
C -0.5164 4.1220 0.1174
C -1.0565 1.1840 0.0829
C -0.7359 5.3216 -0.7980
C -0.9461 -0.3271 0.1779
N -0.6712 3.8646 -2.7271
C -0.0095 -2.7034 -1.6753
C -0.4917 -4.1230 -1.6984
C 2.0531 -2.0148 1.3582
O 0.1657 -0.7603 -0.4396
C -0.3971 2.6832 -1.9700
C 0.8519 -3.6687 4.3801
H -1.4882 3.7489 0.4469
H -0.5381 -4.6260 -0.7448
H 0.2782 2.0496 -2.5391
C 0.2177 3.0039 -0.6087
H 0.6003 -2.3477 -2.5011
H 0.2218 5.7605 -1.0855
H 3.1407 -1.9645 1.4932
H -0.1727 -3.8109 4.0436
H 1.6435 -1.0239 1.5846
H -1.7003 1.5067 0.9014
H -1.0336 3.6401 -3.6411
H 0.8395 -3.3911 5.4330
H -0.2017 -4.7315 -2.5406
H 2.3625 -1.7924 -0.7559
H 1.3851 -4.6114 4.2750
S -1.8611 1.6286 -1.5101
N 0.3258 -2.2071 -0.3742
O 1.4955 -2.9882 2.2060
O 0.2080 1.7918 0.1286
C 1.7414 -2.3828 -0.0717
H 2.5546 -2.4359 3.8878
H -2.4664 4.5076 -1.7776
H 0.0503 4.3927 1.0079
C -1.4560 -2.9916 -1.9242
H -1.5956 5.7131 -2.7397
O -1.7888 -0.9960 0.7061
H -1.3106 6.0875 -0.2776
H 1.9546 -3.4400 -0.2264

Harmonic vibrations (cm^-1): 10, 16, 25, 37, 39, 56, 74, 93, 104, 124, 134, 166, 178, 186, 206, 245, 248, 281, 297, 332, 336, 367, 378, 388, 440, 468, 469, 491, 510, 540, 556, 570, 623, 652, 707, 722, 735, 779, 818, 824, 832, 835, 848, 861, 892, 893, 917, 925, 954, 963, 969, 982, 990, 1015, 1036, 1060, 1078, 1082, 1085, 1105, 1115, 1127, 1134, 1138, 1140, 1174, 1185, 1187, 1194, 1198, 1204, 1228, 1238, 1238, 1253, 1268, 1273, 1293, 1305, 1307, 1313, 1326, 1346, 1352, 1356, 1384, 1386, 1400, 1408, 1411, 1421, 1424, 1458, 1462, 1470, 1486, 1492, 1494, 1500, 1509, 1510, 1512, 1517, 1536, 1812, 2976, 2984, 2987, 3003, 3012, 3028, 3043, 3048, 3051, 3069, 3078, 3095, 3096, 3103, 3106, 3107, 3108, 3130, 3138, 3153, 3161, 3246, 3261, 3571
Zero-point energy: 1008 kJ/mol
Entropy at 298.15 K (vibrations below 60 cm^-1 counted as 60): 644.0 J/(mol K)
Rotational constants (GHz): 0.480, 0.148, 0.127